# Conformers (computed, gas phase, atoms numbered as in the SMILES, hydrogens last, ±0.4 kJ/mol)

## O=C/C=C\[C@H](O)C(=O)O

conformer	shape	energy above the lowest (kJ/mol)
1	O1-C2-C3-C4 -24°; C3-C4-C5-O6 -149°; C4-C5-O6-H14 -114°; C4-C5-C7-O8 109°; C5-C7-O9-H15 -4°; hydrogen bond O6-H···O8 1.99 Å; hydrogen bond O9-H···O1 1.73 Å	0.0
2	O1-C2-C3-C4 13°; C3-C4-C5-O6 -61°; C4-C5-O6-H14 72°; C4-C5-C7-O8 -41°; C5-C7-O9-H15 -5°; hydrogen bond O6-H···O1 1.85 Å; hydrogen bond O9-H···O6 1.90 Å	9.0
3	O1-C2-C3-C4 -177°; C3-C4-C5-O6 -147°; C4-C5-O6-H14 -115°; C4-C5-C7-O8 112°; C5-C7-O9-H15 179°; hydrogen bond O6-H···O8 2.07 Å	16.1
4	O1-C2-C3-C4 -16°; C3-C4-C5-O6 54°; C4-C5-O6-H14 -54°; C4-C5-C7-O8 -34°; C5-C7-O9-H15 -5°; hydrogen bond O6-H···O1 1.78 Å; hydrogen bond O9-H···O6 1.99 Å	18.4

## O=C/C=C/[C@H](O)CC(=O)O

conformer	shape	energy above the lowest (kJ/mol)
1	O1-C2-C3-C4 0°; C3-C4-C5-O6 1°; C4-C5-O6-H15 176°; C4-C5-C7-C8 -177°; C5-C7-C8-O9 -11°; hydrogen bond O6-H···O9 2.08 Å	0.0
2	O1-C2-C3-C4 -2°; C3-C4-C5-O6 -1°; C4-C5-O6-H15 -73°; C4-C5-C7-C8 67°; C5-C7-C8-O9 27°; hydrogen bond O6-H···O9 2.00 Å	4.1
3	O1-C2-C3-C4 -180°; C3-C4-C5-O6 4°; C4-C5-O6-H15 79°; C4-C5-C7-C8 -166°; C5-C7-C8-O9 31°	5.2
4	O1-C2-C3-C4 -180°; C3-C4-C5-O6 3°; C4-C5-O6-H15 -176°; C4-C5-C7-C8 -166°; C5-C7-C8-O9 135°	5.7
5	O1-C2-C3-C4 5°; C3-C4-C5-O6 -131°; C4-C5-O6-H15 178°; C4-C5-C7-C8 179°; C5-C7-C8-O9 -8°; hydrogen bond O6-H···O9 2.09 Å	7.3